## Computed bond dissociation enthalpies (isolated molecules, 298.15 K, from a machine-learned potential, ±0.5 kcal/mol)

### N#Cc1cccc(C(N)=O)c1

| bond | radicals formed | bond dissociation enthalpy (kcal/mol) |
| --- | --- | --- |
| C-C | [C]#N + NC(=O)c1c[c]ccc1 | 133.1 |
| C-C | N#Cc1c[c]ccc1 + N[C]=O | 100.4 |
| C-N | N#Cc1cccc([C]=O)c1 + [NH2] | 99.1 |
| C-H | N#Cc1[c]ccc(C(N)=O)c1 + [H] | 114.8 |
| C-H | N#Cc1c[c]cc(C(N)=O)c1 + [H] | 113.6 |
| C-H | N#Cc1cc[c]c(C(N)=O)c1 + [H] | 111.7 |
| N-H | N#Cc1cccc(C([NH])=O)c1 + [H] | 111.0 |
| C-H | N#Cc1[c]c(C(N)=O)ccc1 + [H] | 112.6 |

### N#Cc1cccc(C2CC2)c1

| bond | radicals formed | bond dissociation enthalpy (kcal/mol) |
| --- | --- | --- |
| C-C | [C]#N + [c]1cccc(C2CC2)c1 | 134.0 |
| C-C | N#Cc1c[c]ccc1 + [CH]1CC1 | 113.7 |
| C-H | N#Cc1[c]ccc(C2CC2)c1 + [H] | 114.9 |
| C-H | N#Cc1c[c]cc(C2CC2)c1 + [H] | 113.2 |
| C-H | N#Cc1cc[c]c(C2CC2)c1 + [H] | 112.5 |
| C-H | N#Cc1cccc([C]2CC2)c1 + [H] | 98.0 |
| C-H | N#Cc1cccc(C2[CH]C2)c1 + [H] | 108.4 |
| C-H | N#Cc1[c]c(C2CC2)ccc1 + [H] | 113.9 |

### N#Cc1cccc(C2CCC2)c1

| bond | radicals formed | bond dissociation enthalpy (kcal/mol) |
| --- | --- | --- |
| C-C | [C]#N + [c]1cccc(C2CCC2)c1 | 133.9 |
| C-C | N#Cc1c[c]ccc1 + [CH]1CCC1 | 104.9 |
| C-H | N#Cc1[c]ccc(C2CCC2)c1 + [H] | 114.8 |
| C-H | N#Cc1c[c]cc(C2CCC2)c1 + [H] | 113.2 |
| C-H | N#Cc1cc[c]c(C2CCC2)c1 + [H] | 112.5 |
| C-H | N#Cc1cccc([C]2CCC2)c1 + [H] | 86.2 |
| C-H | N#Cc1cccc(C2[CH]CC2)c1 + [H] | 100.3 |
| C-H | N#Cc1cccc(C2C[CH]C2)c1 + [H] | 100.3 |
| C-H | N#Cc1[c]c(C2CCC2)ccc1 + [H] | 113.8 |